Calculated reaction enthalpies from bond strengths (isolated molecules, 298.15 K, bond dissociation enthalpies in kJ/mol, ±1.9 kJ/mol)

CC1COOC1 + C -> CCC1COOC1 + [H][H]; broken C-H in CC1COOC1 425, C-H in C 438; formed C-C in CCC1COOC1 375, H-H in [H][H] 435; ΔH 863 - 810 = 53 kJ/mol

CC(=O)C1CCCS1 + N -> CC(N)=O + C1CCSC1; broken C-C in CC(=O)C1CCCS1 316, N-H in N 449; formed C-N in CC(N)=O 410, C-H in C1CCSC1 382; ΔH 765 - 792 = -27 kJ/mol

O=[N+]([O-])CCO + Br -> O=[N+]([O-])CC(O)Br + [H][H]; broken C-H in O=[N+]([O-])CCO 395, Br-H in Br 365; formed C-Br in O=[N+]([O-])CC(O)Br 275, H-H in [H][H] 435; ΔH 760 - 710 = 50 kJ/mol

OCn1nnc(O)n1 + C -> COc1nnn(CO)n1 + [H][H]; broken O-H in OCn1nnc(O)n1 389, C-H in C 438; formed O-C in COc1nnn(CO)n1 295, H-H in [H][H] 435; ΔH 827 - 730 = 97 kJ/mol